Geometry, computed (isolated molecules, Å, at the energy minimum):

49
C19H28N2
C 0.4628 -1.3520 1.2560
C -5.2489 -0.5700 -1.8772
C -1.0030 1.2755 2.4850
H -0.5164 -1.7133 1.5693
H -1.7287 1.6594 1.7706
H 2.7202 -1.1952 -2.6368
H -6.1781 -1.0968 -1.7103
H -0.7002 1.2675 -0.7248
C -2.8504 0.7673 -2.2972
C -0.7538 0.3432 -0.1570
C 1.4252 -1.2477 -0.9383
N 4.0638 -0.2790 -0.5114
H -1.9222 -1.3576 0.2298
C 1.6697 0.0771 -0.1998
H 1.6464 0.9120 -0.9029
C -5.1478 0.3562 -2.9081
C -3.9418 1.0204 -3.1160
C 3.0425 0.0589 0.4735
H -4.2381 -1.5443 -0.2558
H 0.3325 -2.8202 -0.1897
H 1.0402 0.0164 3.6164
C -2.9423 -0.1514 -1.2451
C 0.4344 0.1016 0.7537
H 1.7896 2.6006 0.9455
H 2.4294 -2.8157 -2.0005
H 0.6614 3.3235 2.0892
H 0.1023 2.8474 0.4927
H 3.8829 -2.3553 -0.0794
H 4.9765 -0.1455 -0.0982
H -3.8495 1.7306 -3.9259
H 1.1209 -1.4364 2.1195
H 3.2768 1.0410 0.8809
H -5.9951 0.5535 -3.5492
C -1.8223 -0.4390 -0.3379
H -1.9146 1.2743 -2.4881
C 1.3509 0.9002 3.0605
H 4.7603 -1.9390 -1.5638
C -4.1542 -0.8229 -1.0589
C 0.7640 2.5655 1.3113
H -1.3492 0.2961 2.8198
C 2.6204 -1.7782 -1.7188
H 1.3101 1.7451 3.7500
H 0.6056 -1.0913 -1.6464
H 2.3865 0.7695 2.7635
N 1.0122 -2.1552 0.1483
C 0.4073 1.1909 1.8856
C 3.9127 -1.6673 -0.9356
H 3.0400 -0.6613 1.3030
H -0.9908 1.9410 3.3494

Structure: CC(C)(C)[C@]1(/C=C/c2ccccc2)CN[C@@H]2CCNC[C@@H]21

26
C8H16FN
H -0.5908 1.4764 -0.1213
H -2.1816 0.9082 -0.5213
C -0.6452 -0.0811 -1.6507
H 2.0064 -1.2075 -1.6208
H -1.3808 0.1037 -2.4345
C -1.2020 -0.3353 0.8811
H 1.8768 -1.4144 1.4310
H -0.5998 -1.1654 -1.5245
C -2.2660 0.1400 1.8664
H -0.0310 -1.2684 2.3943
C -1.1578 0.5710 -0.3512
C 1.9616 0.0979 0.0660
H 0.7958 0.1770 -3.2173
F 0.3928 0.6874 2.3176
H 2.9999 0.0741 0.3973
H 1.5934 1.0944 0.3110
H -1.4707 -1.3414 0.5453
C 1.9269 -0.1332 -1.4401
H -2.2846 -0.4808 2.7628
H -3.2512 0.0981 1.4041
C 0.7041 0.4227 -2.1572
H -2.0747 1.1660 2.1756
H 0.7171 1.5153 -2.0963
C 0.1153 -0.5150 1.6190
H 2.8159 0.3287 -1.8766
N 1.2301 -0.9183 0.8402

Structure: C[C@H]1CCCCCN[C@H]1F

34
C17H14O3
H -2.0064 0.4548 1.8976
C -1.4301 -0.1908 2.5422
H 2.2571 0.9197 -5.4744
H 1.1941 -2.3263 2.4138
H 3.0501 2.4544 -5.0577
H 1.8744 2.4464 -1.2430
H -2.5581 0.2773 4.3071
C 0.0050 -0.8626 0.5798
H -2.2834 -0.9714 -1.9800
C -1.7388 -0.2899 3.8904
C -1.2284 -0.2370 -3.7148
C 0.0710 -1.8650 4.1903
C 0.3775 -1.7647 2.8433
H 1.0992 1.5727 0.0859
C 0.7688 1.0214 -3.2526
H -1.9200 -0.6593 -4.4293
C -0.1235 0.4784 -4.1711
C -1.4394 -0.4154 -2.3593
C 1.5488 1.4681 -0.8987
H -1.8388 -1.3971 8.3153
C -1.5937 -1.3192 7.2853
H 1.3224 2.4362 -5.4729
H 0.0284 0.6025 -5.2314
C -0.5287 0.1383 -1.4699
C -1.3150 -1.2317 6.1142
H 2.4318 0.8357 -0.8048
O -0.8014 -0.0158 -0.1081
C -0.3710 -0.9291 2.0153
C -0.9920 -1.1279 4.7249
C 2.1288 1.8864 -4.9850
O 1.8778 1.7277 -3.6024
O 0.9098 -1.4765 0.0815
H 0.6460 -2.5103 4.8379
C 0.5775 0.8702 -1.8694

Structure: C#Cc1ccc(C(=O)Oc2cccc(OC)c2C)cc1

40
C16H24
H -3.9101 0.1306 1.6435
H 4.2642 4.4267 0.3992
H -1.1711 -2.8844 -0.9992
H 1.1166 -2.8675 -0.0757
C 1.7359 -1.0162 -0.9707
H -4.3409 -1.9211 0.5976
C 2.1853 2.0442 -0.8263
C 2.9284 1.4676 1.3767
H 1.5778 -0.4747 -1.9082
H 4.2569 2.8634 2.3203
C 3.6779 2.6390 1.4353
H -0.8282 -1.4399 -1.9368
H -2.5502 0.8744 -1.1450
H -0.7516 -1.6182 1.0985
C -3.0542 -0.0785 -0.9828
H 2.9278 3.8924 -1.6163
H 2.7992 -1.2578 -0.9199
H -3.2013 -2.7451 -0.4577
C 0.8917 -2.2831 -0.9732
H 1.6061 1.8247 -1.7139
H 1.5533 -0.6682 1.1251
H 2.9285 0.7878 2.2195
C -1.0036 -1.0699 0.1795
C 2.9319 3.2148 -0.7737
H -2.4585 1.0861 1.3776
C -2.5268 -0.7929 0.2618
H -2.3874 -0.3605 2.3892
C -3.2810 -2.1146 0.4264
H -0.3614 0.7781 -0.7380
H 1.1528 -2.9071 -1.8295
C -2.8320 0.0694 1.4893
H -2.9328 -0.6876 -1.8784
C -0.5983 -1.9574 -1.0002
H -4.1195 0.1276 -0.8663
C 2.1735 1.1512 0.2483
C 1.3529 -0.1132 0.2015
C -0.1478 0.1996 0.1665
C 3.6826 3.5167 0.3585
H -2.8999 -2.6759 1.2817
H -0.3867 0.8398 1.0158

Structure: CC(C)(C)[C@H]1CCC[C@@H](c2ccccc2)C1